Computed reaction energies (isolated molecules, 298.15 K, machine-learned potential, ±0.7 kcal/mol):

reaction	ΔH (kcal/mol)
SN1CCC(C2CC2)C1 + hydrogen ([H][H]) → CC(C)C1CCN(S)C1	-37.7
SN1CCC(C2CC2)C1 + chlorine (ClCl) → SN1CCC(C2CC2Cl)C1 + hydrogen chloride (Cl)	-28.2
NC1CNC(=O)C1 + chlorine (ClCl) → NC1(Cl)CNC(=O)C1 + hydrogen chloride (Cl)	-34.6
NC1CNC(=O)C1 + chlorine (ClCl) → NC1CNC(=O)C1Cl + hydrogen chloride (Cl)	-28.3
O=C(CCO)CC(O)c1ccc(F)cc1 → O=C(C=Cc1ccc(F)cc1)CCO + water (O)	7.5
O=C(CCO)CC(O)c1ccc(F)cc1 + methylamine (CN) → CN=C(CCO)CC(O)c1ccc(F)cc1 + water (O)	-0.1
O=C(O)CC(=O)C=COc1ccccc1 + water (O) → O=C(O)CC(=O)C(O)COc1ccccc1	-7.5
O=C(O)CC(=O)C=COc1ccccc1 + hydrogen ([H][H]) → O=C(O)CC(=O)CCOc1ccccc1	-24.3
NC(=O)c1ncc(-c2ccccc2)cn1 + chlorine (ClCl) → NC(=O)c1ncc(-c2ccccc2)c(Cl)n1 + hydrogen chloride (Cl)	-29.1
NC(=O)c1ncc(-c2ccccc2)cn1 + nitric acid (O[N+](=O)[O-]) → NC(=O)c1ncc(-c2cccc([N+](=O)[O-])c2)cn1 + water (O)	-29.2
CC#CC(N)(C#N)CCCO → CC#CC(N)(C#N)CCC=O + hydrogen ([H][H])	17.2
CC#CC(N)(C#N)CCCO + water (O) → CC#CC(N)(CCCO)C(N)=O	-23.7
c1nc2cnnnc2o1 + chlorine (ClCl) → Clc1nc2cnnnc2o1 + hydrogen chloride (Cl)	-25.5
c1nc2cnnnc2o1 + nitric acid (O[N+](=O)[O-]) → O=[N+]([O-])c1nnnc2ocnc12 + water (O)	-19.1
CCCOS(=O)(=O)OC + methane (C) → ethane (CC) + CCOS(=O)(=O)OC	3.3
CCCOS(=O)(=O)OC + methane (C) → propane (CCC) + dimethyl sulfate (COS(=O)(=O)OC)	6.4
Clc1ccc(C2=NNCC2)cc1 + nitric acid (O[N+](=O)[O-]) → O=[N+]([O-])c1cc(C2=NNCC2)ccc1Cl + water (O)	-23.6
Clc1ccc(C2=NNCC2)cc1 + chlorine (ClCl) → Clc1ccc(C2=NNCC2Cl)cc1 + hydrogen chloride (Cl)	-28.8
CC(=O)NC1C=C1 + hydrogen ([H][H]) → acetamidocyclopropane (CC(=O)NC1CC1)	-51.7
CC(=O)NC1C=C1 + chlorine (ClCl) → CC(=O)NC1(Cl)C=C1 + hydrogen chloride (Cl)	-32.2
CCC=CC(=O)CC1CC1 + hydrogen ([H][H]) → CCC=CC(=O)CC(C)C	-38.4
CCC=CC(=O)CC1CC1 + methylamine (CN) → CCC=CC(CC1CC1)=NC + water (O)	-0.1
C#Cc1ccc(Cc2ccccc2)cn1 + chlorine (ClCl) → C#Cc1ccc(Cc2ccccc2Cl)cn1 + hydrogen chloride (Cl)	-29.9
C#Cc1ccc(Cc2ccccc2)cn1 + hydrogen ([H][H]) → C=Cc1ccc(Cc2ccccc2)cn1	-43.9